Conformers, calculated (gas phase, atoms numbered as in the SMILES, hydrogens last, ±0.4 kJ/mol):

CC(C)C1=CCC[C@H]1OC(F)(F)F:

{"conformer": "1", "shape": "C1-C2-C4-C5 -7°; C7-C8-O9-C10 -90°; C8-O9-C10-F11 177°", "relative_energy_kj_per_mol": 0.00}
{"conformer": "2", "shape": "C1-C2-C4-C5 128°; C7-C8-O9-C10 -89°; C8-O9-C10-F11 -64°", "relative_energy_kj_per_mol": 4.96}
{"conformer": "3", "shape": "C1-C2-C4-C5 28°; C7-C8-O9-C10 -91°; C8-O9-C10-F11 57°", "relative_energy_kj_per_mol": 5.26}
{"conformer": "4", "shape": "C1-C2-C4-C5 -15°; C7-C8-O9-C10 71°; C8-O9-C10-F11 73°", "relative_energy_kj_per_mol": 9.63}
{"conformer": "5", "shape": "C1-C2-C4-C5 -7°; C7-C8-O9-C10 46°; C8-O9-C10-F11 -80°", "relative_energy_kj_per_mol": 13.31}

CC(C)C1=CCC[C@H]1S(C)(=O)=O:

{"conformer": "1", "shape": "C1-C2-C4-C5 123°; C7-C8-S9-C10 62°", "relative_energy_kj_per_mol": 0.00}
{"conformer": "2", "shape": "C1-C2-C4-C5 -1°; C7-C8-S9-C10 -70°", "relative_energy_kj_per_mol": 3.05}
{"conformer": "3", "shape": "C1-C2-C4-C5 -60°; C7-C8-S9-C10 57°", "relative_energy_kj_per_mol": 5.38}
{"conformer": "4", "shape": "C1-C2-C4-C5 -89°; C7-C8-S9-C10 67°", "relative_energy_kj_per_mol": 6.76}
{"conformer": "5", "shape": "C1-C2-C4-C5 -58°; C7-C8-S9-C10 -73°", "relative_energy_kj_per_mol": 7.92}

CC(C)C1=CCC[C@H]1[N+](=O)[O-]:

{"conformer": "1", "shape": "C1-C2-C4-C5 -5°; C7-C8-N9-O10 -153°", "relative_energy_kj_per_mol": 0.00}
{"conformer": "2", "shape": "C1-C2-C4-C5 126°; C7-C8-N9-O10 53°", "relative_energy_kj_per_mol": 3.10}

CC(C)C1=CCC[C@H]1[SiH3]:

{"conformer": "1", "shape": "C1-C2-C4-C5 -7°", "relative_energy_kj_per_mol": 0.00}
{"conformer": "2", "shape": "C1-C2-C4-C5 -99°", "relative_energy_kj_per_mol": 6.11}

CC(C)C1=CCC[C@H]1[Si](C)(C)C:

{"conformer": "1", "shape": "C1-C2-C4-C5 113°; C7-C8-Si9-C10 49°", "relative_energy_kj_per_mol": 0.00}
{"conformer": "2", "shape": "C1-C2-C4-C5 114°; C7-C8-Si9-C10 -48°", "relative_energy_kj_per_mol": 0.72}
{"conformer": "3", "shape": "C1-C2-C4-C5 146°; C7-C8-Si9-C10 -160°", "relative_energy_kj_per_mol": 10.66}

CC(C)C1=CCC[C@H]1c1ccc(F)cc1:

{"conformer": "1", "shape": "C1-C2-C4-C5 -6°; C7-C8-C9-C10 -115°", "relative_energy_kj_per_mol": 0.00}
{"conformer": "2", "shape": "C1-C2-C4-C5 -122°; C7-C8-C9-C10 74°", "relative_energy_kj_per_mol": 5.30}
{"conformer": "3", "shape": "C1-C2-C4-C5 -107°; C7-C8-C9-C10 -115°", "relative_energy_kj_per_mol": 5.75}
{"conformer": "4", "shape": "C1-C2-C4-C5 -103°; C7-C8-C9-C10 -119°", "relative_energy_kj_per_mol": 6.00}